# Isomers, calculated (gas phase, 298.15 K)

## C9H17NO2 (±0.9 kJ/mol)

isomer: enthalpy above the lowest of these (kJ/mol)
- COC(=O)CN(C)/C=C\C(C)C: 16.2
- COC(=O)CN(C)/C=C/C(C)C: 0.0

## C6H9NO6 (±2 kJ/mol)

- CC(=O)OCC(=O)C[C@H](O)[N+](=O)[O-]: 366.0
- C[C@H](C[N+](=O)[O-])OC(=O)CC(=O)O: 298.1
- CC(=O)ON[C@H](OC(C)=O)C(=O)O: 169.4
- COC(=O)[C@H](O)C(=O)OCC(N)=O: 67.8
- COC(=O)COC(=O)OCC(N)=O: 47.5
- CC(=O)O[C@H](O)C(=O)OCC(N)=O: 27.7
- NC(=O)COC(=O)OCCC(=O)O: 0.7
- COC(=O)N[C@H](OC(C)=O)C(=O)O: 0.0

## C6H9NS (±1.5 kJ/mol)

- CCc1ccc(N)s1: 15.7
- CC(C)c1cncs1: 0.0

## C6H11NO2 (±1.7 kJ/mol)

- N[C@H](C[C@H]1CO1)[C@@H]1CO1: 312.7
- C=C[C@H](N)CC(=O)OC: 110.5
- CC(C)C(=O)CC(N)=O: 0.0

## C9H9F3O3Si (±3 kJ/mol)

- O=C(O)[SiH2]OCc1ccc(C(F)(F)F)cc1: 20.8
- O=C(O)CO[SiH2]c1ccc(C(F)(F)F)cc1: 0.0

## C9H8O (±1.9 kJ/mol)

- C#C/C(C)=C\c1ccco1: 91.7
- C=Cc1ccc(C#CC)o1: 83.6
- O=C1C[C@H]1c1ccccc1: 0.0

## C3H5N3O2 (±1.5 kJ/mol)

- CCOc1nnon1: 81.8
- CCOc1nnno1: 23.6
- OCCc1nnno1: 0.0

## C6H13NOSi (±0.8 kJ/mol)

- CC(C)CC(=O)/N=C/[SiH3]: 3.8
- CC(C)CC(=O)/N=C\[SiH3]: 0.0